# Computed tautomers (gas phase, 298.15 K, machine-learned potential, ±0.4 kcal/mol)

tautomer A	tautomer B	ΔH (A to B) (kcal/mol)	ΔG (A to B) (kcal/mol)
C=C(C)C(O)C=CO	C=C(C)C(O)CC=O	-7.1	-7.2
C=C(C)C=C(O)C(N)O	C=C(C)CC(O)C(N)=O	-22.7	-22.5
CC(C)=CC(O)C(=N)O	C=C(C)CC(O)C(N)=O	-13.5	-12.5
C=C(C)CC(=O)C(N)O	C=C(C)CC(O)C(N)=O	-14.7	-14.4
CC(C)=CC(O)=C(N)O	C=C(C)CC(O)C(N)=O	-19.9	-19.7
C=CCC(O)C=CO	C=CCC(O)CC=O	-8.5	-9.2